## Conformers, computed (gas phase, atoms numbered as in the SMILES, hydrogens last, ±0.1 kcal/mol)

### CN(C)C1=CCC[C@@H]1B(O)O

conformer: shape | relative energy (kcal/mol)
1: C1-N2-C4-C5 -134°; C7-C8-B9-O10 36°; C8-B9-O10-H24 179°; C8-B9-O11-H25 4° | 0.00
2: C1-N2-C4-C5 -146°; C7-C8-B9-O10 -82°; C8-B9-O10-H24 -7°; C8-B9-O11-H25 -177° | 2.37
3: C1-N2-C4-C5 -137°; C7-C8-B9-O10 39°; C8-B9-O10-H24 -2°; C8-B9-O11-H25 4° | 2.49

### CN(C)C1=CCC[C@@H]1CC(=O)O

1: C1-N2-C4-C5 -141°; C7-C8-C9-C10 73°; C8-C9-C10-O11 17°; C9-C10-O12-H27 -178° | 0.00
2: C1-N2-C4-C5 -126°; C7-C8-C9-C10 -62°; C8-C9-C10-O11 109°; C9-C10-O12-H27 7° | 0.28
3: C1-N2-C4-C5 1°; C7-C8-C9-C10 165°; C8-C9-C10-O11 -127°; C9-C10-O12-H27 -7° | 1.13

### CN(C)C1=CCC[C@@H]1CF

1: C1-N2-C4-C5 -8°; C7-C8-C9-F10 69° | 0.00
2: C1-N2-C4-C5 -5°; C7-C8-C9-F10 -53° | 0.94
3: C1-N2-C4-C5 151°; C7-C8-C9-F10 -176° | 2.62
4: C1-N2-C4-C5 116°; C7-C8-C9-F10 -59° | 3.86

### CN(C)C1=CCC[C@@H]1Cc1ccccc1

1: C1-N2-C4-C5 -8°; C7-C8-C9-C10 -53°; C8-C9-C10-C11 -80° | 0.00
2: C1-N2-C4-C5 -8°; C7-C8-C9-C10 71°; C8-C9-C10-C11 73° | 1.00
3: C1-N2-C4-C5 -144°; C7-C8-C9-C10 171°; C8-C9-C10-C11 98° | 1.30
4: C1-N2-C4-C5 1°; C7-C8-C9-C10 65°; C8-C9-C10-C11 -98° | 1.77
5: C1-N2-C4-C5 6°; C7-C8-C9-C10 164°; C8-C9-C10-C11 109° | 2.47

### CN(C)C1=CCC[C@@H]1F

conformer: shape; relative energy (kcal/mol)
1: C1-N2-C4-C5 142°; 0.00
2: C1-N2-C4-C5 -6°; 0.77
3: C1-N2-C4-C5 149°; 1.20

### CN(C)C1=CCC[C@@H]1N

conformer: shape | relative energy (kcal/mol)
1: C1-N2-C4-C5 -3°; C7-C8-N9-H22 -64° | 0.00
2: C1-N2-C4-C5 -6°; C7-C8-N9-H22 -171° | 0.22
3: C1-N2-C4-C5 2°; C7-C8-N9-H22 -63° | 0.37
4: C1-N2-C4-C5 -6°; C7-C8-N9-H22 82° | 0.58
5: C1-N2-C4-C5 146°; C7-C8-N9-H22 -173° | 2.04